Calculated positions (Å), a relaxed molecule. Atoms in the order of the SMILES, hydrogens last

C[C@@H]1CC[C@@H](c2ccncc2)C1

atom x y z
C1 -1.670 -0.126 -3.039
C2 -0.740 -0.358 -1.863
C3 -0.720 -1.787 -1.329
C4 0.009 -1.642 0.002
C5 -0.527 -0.316 0.600
C6 0.527 0.430 1.369
C7 1.620 1.014 0.727
C8 2.580 1.676 1.478
N9 2.535 1.797 2.809
C10 1.489 1.237 3.419
C11 0.475 0.555 2.752
C12 -1.099 0.461 -0.617
H13 -2.694 -0.391 -2.769
H14 -1.664 0.919 -3.349
H15 -1.380 -0.733 -3.897
H16 0.283 -0.103 -2.163
H17 -1.748 -2.125 -1.166
H18 -0.241 -2.492 -2.006
H19 1.081 -1.548 -0.180
H20 -0.134 -2.482 0.681
H21 -1.340 -0.545 1.291
H22 1.727 0.958 -0.349
H23 3.431 2.133 0.990
H24 1.458 1.339 4.496
H25 -0.344 0.127 3.313
H26 -2.186 0.519 -0.533
H27 -0.725 1.483 -0.666

Aromatic bonds: C6:C7, C6:C11, C7:C8, C8:N9, N9:C10, C10:C11